Conformers, calculated (isolated molecules, atoms numbered as in the SMILES, hydrogens last, machine-learned potential, ±0.1 kcal/mol)

**CC(=O)/C(=C\c1ccccc1N)c1cncnc1**

conformer: shape, ΔE (kcal/mol)
1: C1-C2-C4-C5 -65°; C4-C5-C6-C7 -43°; C10-C11-N12-H27 16°; C2-C4-C13-C14 -140°, 0.00
2: C1-C2-C4-C5 64°; C4-C5-C6-C7 45°; C10-C11-N12-H27 161°; C2-C4-C13-C14 137°, 0.55
3: C1-C2-C4-C5 -75°; C4-C5-C6-C7 113°; C10-C11-N12-H27 -152°; C2-C4-C13-C14 -144°, 0.84
4: C1-C2-C4-C5 39°; C4-C5-C6-C7 -128°; C10-C11-N12-H27 -26°; C2-C4-C13-C14 130°, 0.90

**CCOc1cc2ccccc2nn1**

1: C1-C2-O3-C4 -180°; C2-O3-C4-C5 180°, 0.00
2: C1-C2-O3-C4 80°; C2-O3-C4-C5 -179°, 0.34
3: C1-C2-O3-C4 -180°; C2-O3-C4-C5 0°, 2.84

**C=C[C@@H]1CCC=C1N**

1: C1-C2-C3-C4 -130°; C6-C7-N8-H18 -20°, 0.00
2: C1-C2-C3-C4 -131°; C6-C7-N8-H18 -146°, 0.81
3: C1-C2-C3-C4 103°; C6-C7-N8-H18 -18°, 1.34
4: C1-C2-C3-C4 87°; C6-C7-N8-H18 -148°, 1.47
5: C1-C2-C3-C4 -122°; C6-C7-N8-H18 151°, 1.67

**C[C@@](N)(O)F**

1: C1-C2-N3-H9 178°; C1-C2-O4-H11 64°, 0.00
2: C1-C2-N3-H9 53°; C1-C2-O4-H11 -170°, 0.15

**C#CC/N=C\C**

1: C2-C3-N4-C5 -68°, 0.00
2: C2-C3-N4-C5 -180°, 1.24

**C#Cc1ccc2c(c1)CCCCCC2**

1: differs in other angles, 0.00
2: differs in other angles, 0.00
3: differs in other angles, 4.68
4: differs in other angles, 4.74
5: differs in other angles, 5.98